# Enthalpies of homolysis, calculated (isolated molecules, 298.15 K, ±0.5 kcal/mol)

## CC(C)C1CCN(Cl)C(=O)C1

bond: radicals formed; enthalpy of homolysis (kcal/mol)
- Cl-N: CC(C)C1CC[N]C(=O)C1 + chlorine atom ([Cl]); 63.1
- C-C: isopropyl radical (C[CH]C) + O=C1C[CH]CCN1Cl; 86.4
- C-C: methyl radical ([CH3]) + C[CH]C1CCN(Cl)C(=O)C1; 87.5
- C-H: CC(C)C1C[CH]N(Cl)C(=O)C1 + hydrogen atom ([H]); 93.1
- C-H: CC(C)C1[CH]C(=O)N(Cl)CC1 + hydrogen atom ([H]); 94.1
- C-H: C[C](C)C1CCN(Cl)C(=O)C1 + hydrogen atom ([H]); 96.5
- C-H: CC(C)[C]1CCN(Cl)C(=O)C1 + hydrogen atom ([H]); 97.3
- C-H: CC(C)C1[CH]CN(Cl)C(=O)C1 + hydrogen atom ([H]); 100.0
- C-H: [CH2]C(C)C1CCN(Cl)C(=O)C1 + hydrogen atom ([H]); 101.7

## CC(C)C1CCN(N(C)C)C(=O)C1

- N-N: CC(C)C1CC[N]C(=O)C1 + C[N]C; 68.3
- C-N: C[N]N1CCC(C(C)C)CC1=O + methyl radical ([CH3]); 69.6
- C-C: isopropyl radical (C[CH]C) + CN(C)N1CC[CH]CC1=O; 86.3
- C-C: methyl radical ([CH3]) + C[CH]C1CCN(N(C)C)C(=O)C1; 87.6
- C-H: CC(C)C1C[CH]N(N(C)C)C(=O)C1 + hydrogen atom ([H]); 91.3
- C-H: CC(C)C1[CH]C(=O)N(N(C)C)CC1 + hydrogen atom ([H]); 93.9
- C-H: [CH2]N(C)N1CCC(C(C)C)CC1=O + hydrogen atom ([H]); 95.4
- C-H: C[C](C)C1CCN(N(C)C)C(=O)C1 + hydrogen atom ([H]); 97.0
- C-H: CC(C)[C]1CCN(N(C)C)C(=O)C1 + hydrogen atom ([H]); 97.3
- C-H: CC(C)C1[CH]CN(N(C)C)C(=O)C1 + hydrogen atom ([H]); 99.3
- C-H: [CH2]C(C)C1CCN(N(C)C)C(=O)C1 + hydrogen atom ([H]); 101.4

## CC(C)C1CCN(O)C(=O)C1

- N-O: CC(C)C1CC[N]C(=O)C1 + hydroxyl radical ([OH]); 71.8
- O-H: CC(C)C1CCN([O])C(=O)C1 + hydrogen atom ([H]); 83.7
- C-C: isopropyl radical (C[CH]C) + O=C1C[CH]CCN1O; 86.3
- C-C: methyl radical ([CH3]) + C[CH]C1CCN(O)C(=O)C1; 87.6
- C-H: CC(C)C1C[CH]N(O)C(=O)C1 + hydrogen atom ([H]); 91.5
- C-H: CC(C)C1[CH]C(=O)N(O)CC1 + hydrogen atom ([H]); 94.1
- C-H: C[C](C)C1CCN(O)C(=O)C1 + hydrogen atom ([H]); 96.7
- C-H: CC(C)[C]1CCN(O)C(=O)C1 + hydrogen atom ([H]); 97.2
- C-H: CC(C)C1[CH]CN(O)C(=O)C1 + hydrogen atom ([H]); 100.0
- C-H: [CH2]C(C)C1CCN(O)C(=O)C1 + hydrogen atom ([H]); 101.5

## CC(C)C1CCN([N+](=O)[O-])C(=O)C1

- N-N: CC(C)C1CC[N]C(=O)C1 + O=[N+][O-]; 44.9
- C-C: isopropyl radical (C[CH]C) + O=C1C[CH]CCN1[N+](=O)[O-]; 86.7
- C-C: methyl radical ([CH3]) + C[CH]C1CCN([N+](=O)[O-])C(=O)C1; 87.7
- C-H: CC(C)C1[CH]C(=O)N([N+](=O)[O-])CC1 + hydrogen atom ([H]); 93.7
- C-H: CC(C)C1C[CH]N([N+](=O)[O-])C(=O)C1 + hydrogen atom ([H]); 95.3
- C-H: C[C](C)C1CCN([N+](=O)[O-])C(=O)C1 + hydrogen atom ([H]); 97.0
- C-H: CC(C)[C]1CCN([N+](=O)[O-])C(=O)C1 + hydrogen atom ([H]); 98.0
- C-H: CC(C)C1[CH]CN([N+](=O)[O-])C(=O)C1 + hydrogen atom ([H]); 100.3
- C-H: [CH2]C(C)C1CCN([N+](=O)[O-])C(=O)C1 + hydrogen atom ([H]); 101.6

## CC(C)C1CCNC(=O)C1

- C-C: isopropyl radical (C[CH]C) + O=C1C[CH]CCN1; 85.9
- C-C: methyl radical ([CH3]) + C[CH]C1CCNC(=O)C1; 87.7
- C-H: CC(C)C1C[CH]NC(=O)C1 + hydrogen atom ([H]); 90.9
- C-H: CC(C)C1[CH]C(=O)NCC1 + hydrogen atom ([H]); 93.8
- C-H: C[C](C)C1CCNC(=O)C1 + hydrogen atom ([H]); 96.7
- C-H: CC(C)[C]1CCNC(=O)C1 + hydrogen atom ([H]); 97.0
- C-H: CC(C)C1[CH]CNC(=O)C1 + hydrogen atom ([H]); 99.6
- C-H: [CH2]C(C)C1CCNC(=O)C1 + hydrogen atom ([H]); 101.5
- N-H: CC(C)C1CC[N]C(=O)C1 + hydrogen atom ([H]); 107.4

## CC(C)N1CCC(Br)CC1=O

- C-Br: CC(C)N1CC[CH]CC1=O + bromine atom ([Br]); 70.0
- C-C: methyl radical ([CH3]) + C[CH]N1CCC(Br)CC1=O; 83.8
- C-H: CC(C)N1[CH]CC(Br)CC1=O + hydrogen atom ([H]); 90.7
- C-H: CC(C)N1CCC(Br)[CH]C1=O + hydrogen atom ([H]); 92.3
- C-N: isopropyl radical (C[CH]C) + O=C1CC(Br)CC[N]1; 92.4
- C-H: C[C](C)N1CCC(Br)CC1=O + hydrogen atom ([H]); 96.3
- C-H: CC(C)N1CC[C](Br)CC1=O + hydrogen atom ([H]); 97.5
- C-H: CC(C)N1C[CH]C(Br)CC1=O + hydrogen atom ([H]); 97.7
- C-H: [CH2]C(C)N1CCC(Br)CC1=O + hydrogen atom ([H]); 101.4